## Conformers (calculated, gas phase, atoms numbered as in the SMILES, hydrogens last, machine-learned potential, ±0.4 kJ/mol)

### CCO[C@H](CO)S[C@@]1(C(C)=O)C[C@H]1C(F)(F)OC(F)(F)F

conformer	shape	energy above the lowest (kJ/mol)
1	C1-C2-O3-C4 179°; C2-O3-C4-C5 -125°; O3-C4-C5-O6 59°; C4-C5-O6-H30 -60°; O3-C4-S7-C8 -52°	0.00
2	C1-C2-O3-C4 178°; C2-O3-C4-C5 -157°; O3-C4-C5-O6 -179°; C4-C5-O6-H30 -63°; O3-C4-S7-C8 73°	17.04
3	C1-C2-O3-C4 177°; C2-O3-C4-C5 -158°; O3-C4-C5-O6 177°; C4-C5-O6-H30 -166°; O3-C4-S7-C8 74°	17.13
4	C1-C2-O3-C4 -72°; C2-O3-C4-C5 -137°; O3-C4-C5-O6 -55°; C4-C5-O6-H30 49°; O3-C4-S7-C8 -179°	17.64
5	C1-C2-O3-C4 76°; C2-O3-C4-C5 -164°; O3-C4-C5-O6 -180°; C4-C5-O6-H30 -77°; O3-C4-S7-C8 -148°	17.90

### CCO[C@H](CO)S[C@@]1(C(C)=O)C[C@@H]1C(F)(F)OC(F)(F)F

conformer	shape	energy above the lowest (kJ/mol)
1	C1-C2-O3-C4 179°; C2-O3-C4-C5 -166°; O3-C4-C5-O6 -59°; C4-C5-O6-H30 55°; O3-C4-S7-C8 -133°	0.00
2	C1-C2-O3-C4 -178°; C2-O3-C4-C5 -161°; O3-C4-C5-O6 -48°; C4-C5-O6-H30 58°; O3-C4-S7-C8 56°	4.82
3	C1-C2-O3-C4 -70°; C2-O3-C4-C5 -131°; O3-C4-C5-O6 177°; C4-C5-O6-H30 43°; O3-C4-S7-C8 68°	6.64
4	C1-C2-O3-C4 178°; C2-O3-C4-C5 -95°; O3-C4-C5-O6 158°; C4-C5-O6-H30 96°; O3-C4-S7-C8 173°; hydrogen bond O6-H···O11 1.88 Å	7.59
5	C1-C2-O3-C4 178°; C2-O3-C4-C5 -159°; O3-C4-C5-O6 67°; C4-C5-O6-H30 75°; O3-C4-S7-C8 72°	11.85

### N#C[C@](N)(Cc1ccncc1)c1cccs1

conformer	shape	energy above the lowest (kJ/mol)
1	C2-C3-N4-H17 -59°; C2-C3-C5-C6 -63°; C3-C5-C6-C7 -91°; C2-C3-C12-C13 24°	0.00
2	C2-C3-N4-H17 60°; C2-C3-C5-C6 66°; C3-C5-C6-C7 -86°; C2-C3-C12-C13 22°	0.44
3	C2-C3-N4-H17 -58°; C2-C3-C5-C6 65°; C3-C5-C6-C7 -84°; C2-C3-C12-C13 -152°	5.77
4	C2-C3-N4-H17 62°; C2-C3-C5-C6 -63°; C3-C5-C6-C7 86°; C2-C3-C12-C13 -163°	6.23
5	C2-C3-N4-H17 -56°; C2-C3-C5-C6 -170°; C3-C5-C6-C7 94°; C2-C3-C12-C13 34°	6.48

### O=[N+]([O-])c1ccc(/C=C/[C@H]2C[C@H]2[SiH3])cc1

conformer	shape	energy above the lowest (kJ/mol)
1	O1-N2-C4-C5 -180°; C6-C7-C8-C9 -160°; C8-C9-C10-C11 16°	0.00
2	O1-N2-C4-C5 -179°; C6-C7-C8-C9 -2°; C8-C9-C10-C11 15°	0.34